Bonds broken and formed, calculated (gas phase, 298.15 K, bond dissociation enthalpies in kJ/mol, ±3 kJ/mol)

CCCC(=O)Nc1cccc(C#N)c1 + C (methane) -> CNc1cccc(C#N)c1 + CCCC=O; broken N-C in CCCC(=O)Nc1cccc(C#N)c1 354.7, C-H in C (methane) 438.0; formed N-C in CNc1cccc(C#N)c1 311.4, C-H in CCCC=O 373.0; ΔH 792.7 - 684.4 = 108.3 kJ/mol

CCCC(=O)Nc1cccc(C(=O)O)c1 + C (methane) -> CNc1cccc(C(=O)O)c1 + CCCC=O; broken N-C in CCCC(=O)Nc1cccc(C(=O)O)c1 353.6, C-H in C (methane) 438.0; formed N-C in CNc1cccc(C(=O)O)c1 307.2, C-H in CCCC=O 373.0; ΔH 791.6 - 680.2 = 111.4 kJ/mol